# Conformers of O=C[C@H]1C[C@@](Br)(CCO)C[C@H]1F (computed, gas phase, atoms numbered as in the SMILES, hydrogens last, machine-learned potential, ±0.1 kcal/mol)

| conformer | shape | energy above the lowest (kcal/mol) |
| --- | --- | --- |
| 1 | O1-C2-C3-C4 4°; C4-C5-C7-C8 180°; C5-C7-C8-O9 -66°; C7-C8-O9-H21 -178° | 0.00 |
| 2 | O1-C2-C3-C4 -18°; C4-C5-C7-C8 45°; C5-C7-C8-O9 57°; C7-C8-O9-H21 -93°; hydrogen bond O9-H···O1 2.00 Å | 0.51 |
| 3 | O1-C2-C3-C4 129°; C4-C5-C7-C8 -174°; C5-C7-C8-O9 -61°; C7-C8-O9-H21 176° | 1.04 |
| 4 | O1-C2-C3-C4 133°; C4-C5-C7-C8 -62°; C5-C7-C8-O9 65°; C7-C8-O9-H21 -178° | 1.06 |
| 5 | O1-C2-C3-C4 6°; C4-C5-C7-C8 55°; C5-C7-C8-O9 64°; C7-C8-O9-H21 -86° | 1.14 |